Isomers, computed (gas phase, 298.15 K, from a machine-learned potential, ±0.6 kcal/mol)

C12H14N2O2

isomer: enthalpy above the lowest of these (kcal/mol)
- CO/C(Cc1ccc(C#N)cc1)=N/CCO: 0.0
- CO/C(CCO)=N/Cc1ccc(C#N)cc1: 1.7
- CO/C(Cc1ccc(OC)cc1)=N/CC#N: 10.3
- C=C(C)/C=N/OC(=O)Cc1ccc(N)cc1: 17.6
- C=CC/C(Cc1ccc([N+](=O)[O-])cc1)=N\C: 65.5

C6H8N2O3

- COC(=O)CNC(=O)CC#N: 0.0
- COC(=O)/N=C/C=C/C(N)=O: 12.4
- COc1cc(OC(C)=O)n[nH]1: 27.0